Electron affinities of radicals, computed (gas phase, 298.15 K, ±0.5 kcal/mol)

| radical | anion | electron affinity (kcal/mol) |
| --- | --- | --- |
| OCC1[N]c2c[nH]cc21 | OCC1[N-]c2c[nH]cc21 | 29.7 |
| C[C](C#N)OC(C)=O | CC(=O)O[C-](C)C#N | 38.9 |
| O=C(O)[C]1CCCC1Cc1ccccc1 | O=C(O)[C-]1CCCC1Cc1ccccc1 | 39.1 |
| CC=NC(=O)[CH]S | CC=NC(=O)[CH-]S | 44.4 |
| O=C[C]1COC(F)C1 | O=C[C-]1COC(F)C1 | 46.9 |
| CS[C](O)C(=O)OCCl | CS[C-](O)C(=O)OCCl | 47.4 |
| [O]CC1Nc2c[nH]cc21 | [O-]CC1Nc2c[nH]cc21 | 49.6 |
| OCC1NC2=C[N]C=C21 | OCC1Nc2c[n-]cc21 | 51.3 |
| [CH2]C(=O)OC(C)C#N | [CH2-]C(=O)OC(C)C#N | 53.3 |
| N=CC=C[CH]C(=O)O | N=CC=C[CH-]C(=O)O | 54.3 |
| [CH2]S(=O)(=O)c1ccc(OC(C)=O)o1 | [CH2-]S(=O)(=O)c1ccc(OC(C)=O)o1 | 57.7 |
| CC=NC(=O)C[S] | CC=NC(=O)C[S-] | 59.8 |
| [CH2]C(=O)Oc1ccc(S(C)(=O)=O)o1 | [CH2-]C(=O)Oc1ccc(S(C)(=O)=O)o1 | 64.4 |
| CN(C)c1ccc2c(c1)[N]C(Br)=N2 | CN(C)c1ccc2nc(Br)[n-]c2c1 | 68.3 |
| [NH]C(=O)c1ccn[nH]1 | [NH-]C(=O)c1ccn[nH]1 | 77.9 |
| NC(=O)C1=CC=N[N]1 | NC(=O)c1ccn[n-]1 | 81.3 |
| [O]C(=O)C1CCCC1Cc1ccccc1 | O=C([O-])C1CCCC1Cc1ccccc1 | 82.4 |
| N=CC=CCC([O])=O | N=CC=CCC(=O)[O-] | 87.0 |